## Calculated isomers (isolated molecules, 298.15 K, machine-learned potential, ±1.4 kJ/mol)

### C13H24N6O4S

isomer,relative enthalpy (kJ/mol)
C=C([C@H]1[C@H](C)[C@@](OC)(N(COCC)c2ncn[nH]2)[C@@H]1N)S(N)(=O)=O,0.0
C=C([C@H]1[C@H](C)[C@@](OC)(N(COCC)c2ncn[nH]2)[C@H]1N)S(N)(=O)=O,7.0
C=C([C@H]1[C@H](C)[C@](OC)(N(COCC)c2ncn[nH]2)[C@@H]1N)S(N)(=O)=O,21.7

### C11H16N10O2

isomer,relative enthalpy (kJ/mol)
CC(C)/C=C/c1cc(NO)nnc1NC(=O)n1nnnc1NN,0.0
CC(C)/C=C\c1cc(NO)nnc1NC(=O)n1nnnc1NN,5.4

### C7H9BrO3

isomer,relative enthalpy (kJ/mol)
CC(=O)OC/C=C/C(=O)CBr,0.0
COC(=O)CC(=O)/C=C/CBr,6.2